Electron affinities of radicals, computed (isolated molecules, 298.15 K, machine-learned potential, ±3 kJ/mol)

radical,anion,electron affinity (kJ/mol)
[CH2]C(=O)CC(=O)c1cccc(C(=O)O)c1,[CH2-]C(=O)CC(=O)c1cccc(C(=O)O)c1,241.1
CC(=O)[CH]C(=O)c1cccc(C(=O)O)c1,CC(=O)[CH-]C(=O)c1cccc(C(=O)O)c1,303.8
CC(=O)CC(=O)c1cccc(C([O])=O)c1,CC(=O)CC(=O)c1cccc(C(=O)[O-])c1,385.8